Calculated conformers (gas phase, atoms numbered as in the SMILES, hydrogens last, from a machine-learned potential, ±0.1 kcal/mol)

CN(C)[C@H]1O[C@H]1[S@](C)=O

| conformer | shape | energy above the lowest (kcal/mol) |
| --- | --- | --- |
| 1 | C1-N2-C4-O5 -155°; O5-C6-S7-C8 -76° | 0.00 |
| 2 | C1-N2-C4-O5 76°; O5-C6-S7-C8 -74° | 2.46 |
| 3 | C1-N2-C4-O5 -41°; O5-C6-S7-C8 -77° | 3.46 |

CN(C)[C@H]1O[C@H]1[S@@](C)=O

| conformer | shape | energy above the lowest (kcal/mol) |
| --- | --- | --- |
| 1 | C1-N2-C4-O5 -160°; O5-C6-S7-C8 16° | 0.00 |
| 2 | C1-N2-C4-O5 -180°; O5-C6-S7-C8 149° | 0.59 |
| 3 | C1-N2-C4-O5 98°; O5-C6-S7-C8 146° | 0.99 |

CN(C)[C@H]1O[C@@H]1[S@](C)=O

| conformer | shape | energy above the lowest (kcal/mol) |
| --- | --- | --- |
| 1 | C1-N2-C4-O5 -51°; O5-C6-S7-C8 55° | 0.00 |
| 2 | C1-N2-C4-O5 -159°; O5-C6-S7-C8 57° | 0.40 |
| 3 | C1-N2-C4-O5 -48°; O5-C6-S7-C8 -159° | 0.81 |
| 4 | C1-N2-C4-O5 -158°; O5-C6-S7-C8 -159° | 2.73 |

CN(C)[C@H]1O[C@H]1[SiH3]

| conformer | shape | energy above the lowest (kcal/mol) |
| --- | --- | --- |
| 1 | C1-N2-C4-O5 -168° | 0.00 |
| 2 | C1-N2-C4-O5 -174° | 3.99 |

CN(C)[C@H]1O[C@@H]1[SiH3]

| conformer | shape | energy above the lowest (kcal/mol) |
| --- | --- | --- |
| 1 | C1-N2-C4-O5 80° | 0.00 |
| 2 | C1-N2-C4-O5 -159° | 0.84 |
| 3 | C1-N2-C4-O5 -48° | 0.99 |

CN(C)[C@H]1O[C@@H]1[Si](C)(C)C

| conformer | shape | energy above the lowest (kcal/mol) |
| --- | --- | --- |
| 1 | C1-N2-C4-O5 77°; O5-C6-Si7-C8 -51° | 0.00 |
| 2 | C1-N2-C4-O5 -160°; O5-C6-Si7-C8 -50° | 0.86 |
| 3 | C1-N2-C4-O5 -176°; O5-C6-Si7-C8 -52° | 1.11 |